# Computed bonds broken and formed (isolated molecules, 298.15 K, bond dissociation enthalpies in kJ/mol, machine-learned potential, ±3 kJ/mol)

CC(=O)C1CCCC(S(C)(=O)=O)C1 + ClCl (chlorine) → CC(=O)Cl (acetyl chloride) + CS(=O)(=O)C1CCCC(Cl)C1
Broken: C-C in CC(=O)C1CCCC(S(C)(=O)=O)C1 347.3, Cl-Cl in ClCl (chlorine) 242.0
Formed: C-Cl in CC(=O)Cl (acetyl chloride) 352.4, C-Cl in CS(=O)(=O)C1CCCC(Cl)C1 358.4
ΔH = 589.3 - 710.8 = -121.5 kJ/mol

Cc1cccc(C=CCN(C)C)c1 + OO (hydrogen peroxide) → Cc1cccc(C=CO)c1 + CN(C)CO
Broken: C-C in Cc1cccc(C=CCN(C)C)c1 389.8, O-O in OO (hydrogen peroxide) 209.5
Formed: C-O in Cc1cccc(C=CO)c1 457.7, C-O in CN(C)CO 377.3
ΔH = 599.3 - 835.0 = -235.7 kJ/mol

COc1ccc(C=C=Cc2ccncc2)cc1 + O (water) → COc1ccc(C=C=CO)cc1 + c1ccncc1 (pyridine)
Broken: C-C in COc1ccc(C=C=Cc2ccncc2)cc1 372.8, O-H in O (water) 496.4
Formed: C-O in COc1ccc(C=C=CO)cc1 326.8, C-H in c1ccncc1 (pyridine) 468.2
ΔH = 869.2 - 795.0 = 74.2 kJ/mol